## Computed bonds broken and formed (gas phase, 298.15 K, bond dissociation enthalpies in kJ/mol, machine-learned potential, ±2 kJ/mol)

CSc1ccnc([N+](=O)[O-])n1 + hydrogen fluoride (F) -> fluoromethane (CF) + O=[N+]([O-])c1nccc(S)n1
Broken: C-S in CSc1ccnc([N+](=O)[O-])n1 332, F-H in hydrogen fluoride (F) 570
Formed: C-F in fluoromethane (CF) 461, S-H in O=[N+]([O-])c1nccc(S)n1 376
ΔH = 902 - 837 = 65 kJ/mol

O=Cc1cc(CO)[nH]n1 + hydrogen chloride (Cl) -> O=Cc1cc(Cl)[nH]n1 + methanol (CO)
Broken: C-C in O=Cc1cc(CO)[nH]n1 450, Cl-H in hydrogen chloride (Cl) 431
Formed: C-Cl in O=Cc1cc(Cl)[nH]n1 420, C-H in methanol (CO) 402
ΔH = 881 - 822 = 59 kJ/mol